Calculated conformers of Cc1cccc(/C=C/CCl)c1 (gas phase, atoms numbered as in the SMILES, hydrogens last, from a machine-learned potential, ±0.1 kcal/mol)

conformer	shape	ΔE (kcal/mol)
1	C5-C6-C7-C8 174°; C7-C8-C9-Cl10 -116°	0.00
2	C5-C6-C7-C8 7°; C7-C8-C9-Cl10 116°	0.03
3	C5-C6-C7-C8 13°; C7-C8-C9-Cl10 -1°	0.94
4	C5-C6-C7-C8 168°; C7-C8-C9-Cl10 0°	0.96